# Conformers, calculated (isolated molecules, atoms numbered as in the SMILES, hydrogens last, machine-learned potential, ±0.004 eV)

## CC(=O)O/C=C/C=N/c1ccc(Cl)cc1

| conformer | shape | relative energy (eV) |
| --- | --- | --- |
| 1 | C1-C2-O4-C5 180°; C2-O4-C5-C6 -179°; C5-C6-C7-N8 180°; C7-N8-C9-C10 -42° | 0.000 |
| 2 | C1-C2-O4-C5 -179°; C2-O4-C5-C6 -177°; C5-C6-C7-N8 9°; C7-N8-C9-C10 42° | 0.117 |
| 3 | C1-C2-O4-C5 -177°; C2-O4-C5-C6 12°; C5-C6-C7-N8 -178°; C7-N8-C9-C10 -138° | 0.158 |
| 4 | C1-C2-O4-C5 180°; C2-O4-C5-C6 3°; C5-C6-C7-N8 11°; C7-N8-C9-C10 42° | 0.231 |
| 5 | C1-C2-O4-C5 -3°; C2-O4-C5-C6 168°; C5-C6-C7-N8 179°; C7-N8-C9-C10 -43° | 0.309 |

## CC(=O)O/C=C/C=N\c1ccc(Cl)cc1

| conformer | shape | relative energy (eV) |
| --- | --- | --- |
| 1 | C1-C2-O4-C5 -180°; C2-O4-C5-C6 180°; C5-C6-C7-N8 179°; C7-N8-C9-C10 -67° | 0.000 |
| 2 | C1-C2-O4-C5 180°; C2-O4-C5-C6 -180°; C5-C6-C7-N8 -180°; C7-N8-C9-C10 92° | 0.005 |
| 3 | C1-C2-O4-C5 -179°; C2-O4-C5-C6 10°; C5-C6-C7-N8 180°; C7-N8-C9-C10 120° | 0.141 |
| 4 | C1-C2-O4-C5 180°; C2-O4-C5-C6 -13°; C5-C6-C7-N8 -180°; C7-N8-C9-C10 -122° | 0.162 |